Bond lengths and angles, computed (gas phase, atoms numbered as in the SMILES, hydrogens last):

**CNC(=O)c1cn[nH]c1C(F)F**

bond: length (Å)
C1-N2: 1.448
N2-C3: 1.353
C3=O4: 1.224
C3-C5: 1.476
C5:C6: 1.413
C6:N7: 1.327
N7:N8: 1.342
N8:C9: 1.345
C9-C10: 1.490
C10-F11: 1.356
C10-F12: 1.365
C9:C5: 1.382
C1-H13: 1.086
C1-H14: 1.089
C1-H15: 1.086
N2-H16: 1.003
C6-H17: 1.077
N8-H18: 1.005
C10-H19: 1.084

angle: value (degrees)
C1-N2-C3: 120.6
N2-C3-O4: 122.4
N2-C3-C5: 116.0
O4-C3-C5: 121.6
C3-C5-C6: 131.5
C3-C5-C9: 124.4
C6-C5-C9: 104.1
C5-C6-N7: 111.8
C6-N7-N8: 104.3
N7-N8-C9: 113.3
N8-C9-C10: 122.0
N8-C9-C5: 106.5
C10-C9-C5: 131.5
C9-C10-F11: 110.2

**CNC(=O)c1cncc([Si](C)(C)C)c1C**

bond: length (Å)
C1-N2: 1.448
N2-C3: 1.356
C3=O4: 1.221
C3-C5: 1.496
C5:C6: 1.393
C6:N7: 1.331
N7:C8: 1.335
C8:C9: 1.401
C9-Si10: 1.888
Si10-C11: 1.869
Si10-C12: 1.871
Si10-C13: 1.869
C9:C14: 1.406
C14-C15: 1.503
C14:C5: 1.402
C1-H16: 1.086
C1-H17: 1.089
C1-H18: 1.088
N2-H19: 1.002
C6-H20: 1.084
C8-H21: 1.083
C11-H22: 1.091
C11-H23: 1.091
C11-H24: 1.092
C12-H25: 1.091
C12-H26: 1.089
C12-H27: 1.092
C13-H28: 1.089
C13-H29: 1.091
C13-H30: 1.092
C15-H31: 1.086
C15-H32: 1.089
C15-H33: 1.088

angle: value (degrees)
C1-N2-C3: 120.3
N2-C3-O4: 121.8
N2-C3-C5: 115.4
O4-C3-C5: 122.8
C3-C5-C6: 119.4
C3-C5-C14: 121.3
C6-C5-C14: 119.2
C5-C6-N7: 124.1
C6-N7-C8: 116.0
N7-C8-C9: 125.7
C8-C9-Si10: 118.2
C8-C9-C14: 117.1
Si10-C9-C14: 124.6
C9-Si10-C11: 108.5